Conformers (calculated, gas phase, atoms numbered as in the SMILES, hydrogens last, ±0.004 eV):

O=C(O)[C@H](CO)Nc1cccs1

conformer: shape | ΔE (eV)
- 1: O1-C2-O3-H13 0°; O1-C2-C4-C5 99°; C2-C4-C5-O6 179°; C4-C5-O6-H17 47°; C2-C4-N7-C8 -78° | 0.000
- 2: O1-C2-O3-H13 174°; O1-C2-C4-C5 -33°; C2-C4-C5-O6 -63°; C4-C5-O6-H17 79°; C2-C4-N7-C8 -151° | 0.008
- 3: O1-C2-O3-H13 0°; O1-C2-C4-C5 132°; C2-C4-C5-O6 80°; C4-C5-O6-H17 -63°; C2-C4-N7-C8 -152° | 0.031
- 4: O1-C2-O3-H13 -176°; O1-C2-C4-C5 134°; C2-C4-C5-O6 70°; C4-C5-O6-H17 -174°; C2-C4-N7-C8 -149°; hydrogen bond O3-H···O6 1.82 Å; hydrogen bond N7-H···O1 2.12 Å | 0.034
- 5: O1-C2-O3-H13 -175°; O1-C2-C4-C5 134°; C2-C4-C5-O6 69°; C4-C5-O6-H17 -175°; C2-C4-N7-C8 -144°; hydrogen bond O3-H···O6 1.81 Å; hydrogen bond N7-H···O1 2.10 Å | 0.061

CO[C@]1(C(C)(C)CCO)CCCN1

- 1: C1-O2-C3-C4 -171°; O2-C3-C4-C5 -168°; C3-C4-C7-C8 -66°; C4-C7-C8-O9 73°; C7-C8-O9-H27 -69°; hydrogen bond O9-H···O2 1.83 Å | 0.000
- 2: C1-O2-C3-C4 100°; O2-C3-C4-C5 -53°; C3-C4-C7-C8 -59°; C4-C7-C8-O9 76°; C7-C8-O9-H27 -76°; hydrogen bond O9-H···O2 1.83 Å; hydrogen bond N13-H···O9 2.30 Å | 0.039
- 3: C1-O2-C3-C4 177°; O2-C3-C4-C5 168°; C3-C4-C7-C8 55°; C4-C7-C8-O9 -76°; C7-C8-O9-H27 8°; hydrogen bond O9-H···O2 1.97 Å | 0.042
- 4: C1-O2-C3-C4 -178°; O2-C3-C4-C5 -64°; C3-C4-C7-C8 177°; C4-C7-C8-O9 179°; C7-C8-O9-H27 179° | 0.124
- 5: C1-O2-C3-C4 -177°; O2-C3-C4-C5 59°; C3-C4-C7-C8 -163°; C4-C7-C8-O9 -62°; C7-C8-O9-H27 -58° | 0.131

O=C[C@H](/C=C\CCO)C(F)F

- 1: O1-C2-C3-C4 99°; C2-C3-C4-C5 111°; C4-C5-C6-C7 92°; C5-C6-C7-O8 -69°; C6-C7-O8-H20 67° | 0.000
- 2: O1-C2-C3-C4 -13°; C2-C3-C4-C5 128°; C4-C5-C6-C7 93°; C5-C6-C7-O8 -67°; C6-C7-O8-H20 -176° | 0.030
- 3: O1-C2-C3-C4 -10°; C2-C3-C4-C5 108°; C4-C5-C6-C7 92°; C5-C6-C7-O8 -67°; C6-C7-O8-H20 67° | 0.052
- 4: O1-C2-C3-C4 -113°; C2-C3-C4-C5 72°; C4-C5-C6-C7 -108°; C5-C6-C7-O8 178°; C6-C7-O8-H20 -71° | 0.081
- 5: O1-C2-C3-C4 -115°; C2-C3-C4-C5 75°; C4-C5-C6-C7 -116°; C5-C6-C7-O8 -62°; C6-C7-O8-H20 178° | 0.090